Conformers of N#C[C@@H]1CCC[C@@H](CO)N1, calculated (isolated molecules, atoms numbered as in the SMILES, hydrogens last, ±0.004 eV)

conformer,shape,relative energy (eV)
1,C6-C7-C8-O9 179°; C7-C8-O9-H21 71°; C2 on C3 axial; C8 on C7 equatorial,0.000
2,C6-C7-C8-O9 -179°; C7-C8-O9-H21 -174°; C2 on C3 axial; C8 on C7 equatorial,0.010
3,C6-C7-C8-O9 -64°; C7-C8-O9-H21 179°; C2 on C3 axial; C8 on C7 equatorial,0.090
4,C6-C7-C8-O9 -178°; C7-C8-O9-H21 -38°; C2 on C3 axial; C8 on C7 equatorial; hydrogen bond O9-H···N10 2.26 Å,0.094